## Conformers, calculated (isolated molecules, atoms numbered as in the SMILES, hydrogens last, ±0.4 kJ/mol)

### CCO[C@H](Sc1onnc1[C@@H](CC#N)C(C)(C)C)C(C)C

conformer	shape	energy above the lowest (kJ/mol)
1	C1-C2-O3-C4 -174°; C2-O3-C4-S5 -66°; O3-C4-S5-C6 -60°; C4-S5-C6-O7 68°; N9-C10-C11-C12 -47°	0.00
2	C1-C2-O3-C4 -79°; C2-O3-C4-S5 -74°; O3-C4-S5-C6 -72°; C4-S5-C6-O7 -95°; N9-C10-C11-C12 -72°	9.34
3	C1-C2-O3-C4 -177°; C2-O3-C4-S5 -79°; O3-C4-S5-C6 147°; C4-S5-C6-O7 -19°; N9-C10-C11-C12 139°	12.00
4	C1-C2-O3-C4 -178°; C2-O3-C4-S5 -72°; O3-C4-S5-C6 110°; C4-S5-C6-O7 -24°; N9-C10-C11-C12 -46°	13.47
5	C1-C2-O3-C4 -62°; C2-O3-C4-S5 -65°; O3-C4-S5-C6 99°; C4-S5-C6-O7 53°; N9-C10-C11-C12 -42°	15.27

### Cc1ccc(/C=C/[C@H]2C[C@@H]2C)cc1

conformer	shape	energy above the lowest (kJ/mol)
1	C4-C5-C6-C7 -164°; C6-C7-C8-C9 18°	0.00
2	C4-C5-C6-C7 169°; C6-C7-C8-C9 13°	0.44
3	C4-C5-C6-C7 169°; C6-C7-C8-C9 -91°	0.72
4	C4-C5-C6-C7 -170°; C6-C7-C8-C9 -88°	1.40

### Cc1ccc(/C=C\[C@H]2C[C@H]2C)cc1

conformer	shape	energy above the lowest (kJ/mol)
1	C4-C5-C6-C7 -146°; C6-C7-C8-C9 170°	0.00
2	C4-C5-C6-C7 -22°; C6-C7-C8-C9 -139°	4.11
3	C4-C5-C6-C7 -29°; C6-C7-C8-C9 -134°	4.23
4	C4-C5-C6-C7 33°; C6-C7-C8-C9 46°	4.58
5	C4-C5-C6-C7 -149°; C6-C7-C8-C9 47°	4.59

### Cc1ccc(/C=C\[C@H]2C[C@@H]2C)cc1

conformer	shape	energy above the lowest (kJ/mol)
1	C4-C5-C6-C7 -40°; C6-C7-C8-C9 134°	0.00
2	C4-C5-C6-C7 -33°; C6-C7-C8-C9 -117°	4.49
3	C4-C5-C6-C7 -38°; C6-C7-C8-C9 -115°	4.64
4	C4-C5-C6-C7 32°; C6-C7-C8-C9 48°	6.43
5	C4-C5-C6-C7 33°; C6-C7-C8-C9 45°	6.58

### CS(=O)(=O)c1cccc(CO)n1

conformer	shape	energy above the lowest (kJ/mol)
1	C1-S2-C5-C6 -126°; C8-C9-C10-O11 177°; C9-C10-O11-H21 11°; hydrogen bond O11-H···N12 2.02 Å	0.00
2	C1-S2-C5-C6 -131°; C8-C9-C10-O11 5°; C9-C10-O11-H21 -177°	3.85
3	C1-S2-C5-C6 134°; C8-C9-C10-O11 18°; C9-C10-O11-H21 76°	4.48

### FC(F)(F)O/C=C/Cc1cccs1

conformer	shape	energy above the lowest (kJ/mol)
1	F1-C2-O5-C6 61°; C2-O5-C6-C7 178°; C6-C7-C8-C9 4°; C7-C8-C9-C10 -93°	0.00
2	F1-C2-O5-C6 60°; C2-O5-C6-C7 -165°; C6-C7-C8-C9 -120°; C7-C8-C9-C10 -130°	0.31
3	F1-C2-O5-C6 -61°; C2-O5-C6-C7 -164°; C6-C7-C8-C9 -115°; C7-C8-C9-C10 30°	1.20
4	F1-C2-O5-C6 179°; C2-O5-C6-C7 -171°; C6-C7-C8-C9 116°; C7-C8-C9-C10 -28°	1.28